**Calculated geometry (gas phase, Å, at the energy minimum)**

CC(=O)O[C@@H]1NC(=O)NC1=O, C5H6N2O4:

17
CC(=O)O[C@@H]1NC(=O)NC1=O C5H6N2O4
H 1.147 -2.986 0.491
C -0.170 -1.429 1.070
H 0.074 -3.380 1.856
C -0.795 1.435 -1.901
O 0.567 -0.426 0.535
N -1.077 0.584 -0.864
H 0.807 2.802 -2.116
H 1.481 -2.305 2.075
O 1.744 2.229 0.334
N 0.362 2.128 -1.518
O -1.359 -1.338 1.233
C 0.684 -2.610 1.401
C 0.795 1.799 -0.261
H -0.705 1.061 1.150
C -0.197 0.740 0.244
H -1.962 0.114 -0.799
O -1.397 1.583 -2.929

Rotational constants (GHz): 1.936, 0.788, 0.612

CC(C)[C@@H]1NC(=O)NC1=O, C6H10N2O2:

20
CC(C)[C@@H]1NC(=O)NC1=O C6H10N2O2
C -0.411 1.662 0.615
H -0.192 1.193 -1.454
H 0.821 2.544 2.086
H -1.161 -2.392 -1.594
H -0.615 -1.021 -2.560
O 3.001 1.378 1.140
H -1.922 -0.238 -0.587
N 1.374 0.471 -0.238
C 1.863 1.262 0.763
H 2.015 0.083 -0.905
C -0.894 -0.580 -0.448
C -0.787 -1.285 0.897
H -1.431 -2.162 0.911
C -0.037 0.687 -0.497
O -1.510 2.093 0.856
H 0.510 -1.862 -1.483
H -1.094 -0.635 1.717
H 0.236 -1.614 1.081
C -0.519 -1.513 -1.591
N 0.751 1.929 1.294

Rotational constants (GHz): 1.944, 1.133, 0.863

CN(C)[C@@H]1NC(=O)NC1=O, C5H9N3O2:

19
CN(C)[C@@H]1NC(=O)NC1=O C5H9N3O2
C -1.202 -1.777 -0.759
H 2.305 0.998 1.884
H -1.435 -2.057 -1.784
C 0.401 -0.187 -1.584
O 1.052 3.186 1.092
H -1.441 -0.251 1.195
H -2.105 -1.885 -0.159
H 1.244 -0.822 -1.282
O 1.098 -1.368 1.528
N 1.381 0.924 1.495
H 0.141 -0.427 -2.613
N -0.542 1.570 0.629
N -0.776 -0.383 -0.748
H -0.438 -2.458 -0.370
H -1.155 2.156 0.091
H 0.713 0.855 -1.549
C 0.660 2.048 1.063
C -0.615 0.129 0.594
C 0.714 -0.252 1.278

Rotational constants (GHz): 2.350, 1.096, 0.899

COc1ccc([C@@H]2NC(=O)NC2=O)cc1, C10H10N2O3:

25
COc1ccc([C@@H]2NC(=O)NC2=O)cc1 C10H10N2O3
H -1.053 4.349 3.044
C -0.068 -2.527 -2.851
H 1.039 1.509 2.468
N 0.876 -1.653 -2.387
C -0.523 1.874 1.023
C 0.978 -1.647 -0.942
N -0.469 -3.278 -1.739
H 1.997 -1.849 -0.610
O -0.480 -2.654 -3.975
C -1.115 1.428 -0.160
H -0.555 2.726 3.566
H -1.098 -0.029 -1.716
H -1.956 1.978 -0.558
O -0.023 -3.338 0.526
H -1.120 -4.039 -1.812
C 0.115 -2.861 -0.569
H 0.559 3.738 2.613
C -0.626 0.305 -0.801
C 1.047 0.057 0.897
C 0.562 1.185 1.556
H 1.113 -0.857 -2.951
H 1.889 -0.477 1.317
O -1.071 2.987 1.572
C 0.467 -0.393 -0.280
C -0.486 3.467 2.768

Rotational constants (GHz): 1.537, 0.305, 0.279

CP(C)[C@@H]1NC(=O)NC1=O, C5H9N2O2P:

19
CP(C)[C@@H]1NC(=O)NC1=O C5H9N2O2P
O -1.649 1.403 -0.419
O 0.539 0.558 3.511
H -0.341 -2.775 -0.613
C 0.116 -0.320 -2.496
H 0.722 0.409 -3.032
H -1.357 -1.367 -0.250
C 0.372 0.763 2.336
H 2.186 0.322 1.494
H -0.882 0.085 -2.336
C -0.754 1.149 0.350
H 1.104 1.650 -0.592
C 0.695 0.842 0.016
N -0.851 1.045 1.716
C -0.360 -1.794 -0.140
P 0.940 -0.760 -0.921
N 1.305 0.779 1.333
H 0.055 -1.219 -3.109
H -1.703 1.164 2.235
H -0.135 -1.935 0.918

Rotational constants (GHz): 1.973, 0.895, 0.763